Vibrations, computed (isolated molecules, harmonic):

**C=C[C@H]1[C@](C=C)(/N=C/CCOc2nnc[nH]2)C[C@@]1(OC)S(C)(=O)=O, C15H22N4O4S**

Vibrational wavenumbers, cm⁻¹: 6, 39, 40, 51, 57, 67, 78, 85, 89, 107, 116, 128, 162, 173, 186, 194, 211, 220, 236, 240, 258, 272, 290, 304, 317, 335, 349, 365, 378, 398, 412, 430, 479, 491, 506, 510, 524, 543, 572, 627, 667, 676, 702, 713, 726, 732, 777, 792, 830, 844, 861, 921, 929, 942, 943, 954, 975, 978, 980, 995, 1008, 1020, 1026, 1037, 1043, 1048, 1052, 1068, 1090, 1105, 1109, 1116, 1132, 1159, 1172, 1176, 1185, 1193, 1226, 1242, 1252, 1260, 1265, 1310, 1317, 1331, 1334, 1346, 1349, 1366, 1376, 1393, 1399, 1420, 1451, 1453, 1461, 1466, 1469, 1473, 1476, 1487, 1506, 1508, 1523, 1561, 1633, 1678, 1684, 1718, 3028, 3031, 3055, 3064, 3070, 3079, 3088, 3108, 3110, 3139, 3142, 3150, 3154, 3156, 3167, 3185, 3190, 3196, 3233, 3247, 3277, 3676
Zero-point energy: 232.7 kcal/mol
Entropy at 298.15 K (vibrations below 60 cm^-1 counted as 60): 701.7 J/(mol K)
Rotational constants (GHz): 0.367, 0.172, 0.154

**C=C[C@H]1[C@](C=C)(/N=C\CCOc2nnc[nH]2)C[C@@]1(OC)S(C)(=O)=O, C15H22N4O4S**

Vibrational wavenumbers, cm⁻¹: 15, 42, 47, 60, 70, 74, 80, 91, 108, 118, 132, 142, 154, 170, 197, 206, 220, 233, 242, 251, 264, 273, 285, 317, 320, 334, 347, 371, 386, 400, 412, 469, 481, 499, 507, 538, 556, 575, 605, 642, 648, 689, 699, 731, 742, 749, 777, 823, 834, 843, 878, 896, 929, 942, 945, 951, 962, 972, 974, 984, 1002, 1017, 1020, 1020, 1027, 1039, 1056, 1064, 1095, 1103, 1125, 1134, 1143, 1152, 1173, 1177, 1189, 1218, 1231, 1236, 1251, 1254, 1265, 1276, 1300, 1321, 1324, 1336, 1346, 1349, 1352, 1397, 1425, 1432, 1456, 1460, 1464, 1465, 1474, 1478, 1479, 1485, 1500, 1522, 1533, 1562, 1625, 1686, 1688, 1718, 3028, 3048, 3057, 3063, 3068, 3094, 3104, 3114, 3114, 3135, 3140, 3143, 3148, 3160, 3161, 3179, 3187, 3229, 3237, 3240, 3276, 3513
Zero-point energy: 233.1 kcal/mol
Entropy at 298.15 K (vibrations below 60 cm^-1 counted as 60): 690.2 J/(mol K)
Rotational constants (GHz): 0.320, 0.207, 0.152

**C=C[C@H]1[C@H](CCc2cccc(C)c2)CS[C@@H]1C(C)C, C18H26S**

Vibrational wavenumbers, cm⁻¹: 13, 18, 27, 32, 42, 64, 71, 106, 118, 157, 178, 202, 209, 212, 236, 254, 268, 287, 302, 346, 375, 403, 414, 430, 447, 469, 503, 510, 518, 534, 544, 608, 668, 712, 730, 761, 773, 787, 827, 849, 873, 901, 906, 920, 930, 936, 951, 957, 976, 980, 993, 999, 1018, 1021, 1022, 1050, 1064, 1089, 1093, 1105, 1114, 1120, 1134, 1157, 1169, 1183, 1193, 1203, 1214, 1223, 1246, 1259, 1277, 1284, 1304, 1320, 1322, 1340, 1344, 1355, 1360, 1369, 1378, 1384, 1400, 1408, 1417, 1422, 1464, 1465, 1485, 1493, 1494, 1497, 1498, 1500, 1507, 1512, 1518, 1529, 1637, 1657, 1690, 3012, 3013, 3019, 3022, 3027, 3035, 3038, 3039, 3040, 3044, 3067, 3085, 3102, 3106, 3109, 3112, 3115, 3118, 3127, 3128, 3142, 3153, 3166, 3175, 3195, 3233
Zero-point energy: 248.8 kcal/mol
Entropy at 298.15 K (vibrations below 60 cm^-1 counted as 60): 620.5 J/(mol K)
Rotational constants (GHz): 0.566, 0.186, 0.166